**Effects of one substituent (computed, gas phase, 298.15 K, ±0.4 kcal/mol)**

Bond dissociation enthalpy

substituent: molecule; product; bond dissociation enthalpy (kcal/mol)
dimethylamino: CN(C)CC(N)CS; CN(C)CC([NH])CS + [H]; 99.7
amino: NCC(N)CS; [NH]C(CN)CS + [H]; 100.7
cyclopropyl: NC(CS)CC1CC1; [NH]C(CS)CC1CC1 + [H]; 100.8
mercapto: NC(CS)CS; [NH]C(CS)CS + [H]; 100.8
ethynyl: C#CCC(N)CS; C#CCC([NH])CS + [H]; 100.9
H: CC(N)CS; CC([NH])CS + [H]; 101.0
methylsulfonyl: CS(=O)(=O)CC(N)CS; CS(=O)(=O)CC([NH])CS + [H]; 101.7
methoxycarbonyl: COC(=O)CC(N)CS; COC(=O)CC([NH])CS + [H]; 101.8

Proton affinity

substituent: molecule; product; proton affinity (kcal/mol)
trifluoromethoxy: CC(C)CC(=S)OCOC(F)(F)F; CC(C)CC(=[SH+])OCOC(F)(F)F; 200.9
4-cyanophenyl: CC(C)CC(=S)OCc1ccc(C#N)cc1; CC(C)CC(=[SH+])OCc1ccc(C#N)cc1; 204.6
H: COC(=S)CC(C)C; COC(=[SH+])CC(C)C; 206.3
methylsulfinyl: CC(C)CC(=S)OCS(C)=O; CC(C)CC(=[SH+])OCS(C)=O; 207.5
propargyl: C#CCCOC(=S)CC(C)C; C#CCCOC(=[SH+])CC(C)C; 208.1
ethyl: CCCOC(=S)CC(C)C; CCCOC(=[SH+])CC(C)C; 209.8